Geometry, computed (gas phase, Å, at the energy minimum)

**OCc1ccc(-c2ccccc2)cn1, C12H11NO**

25
C12H11NO
C -0.327 0.773 -1.187
H -0.302 0.167 3.431
C -1.829 2.166 -2.478
H 1.521 0.277 -2.163
H 0.987 1.498 -4.234
C -0.053 -0.200 2.445
H -1.156 2.719 -4.441
H 1.600 -1.680 4.164
C 0.276 1.487 -3.420
H -2.768 2.694 -2.562
H 0.059 -2.526 4.038
H -2.249 1.447 -0.503
C -1.532 1.469 -1.313
O 1.649 -3.440 3.116
C 0.972 -2.271 3.491
H 0.895 -1.647 -0.931
C -0.017 0.034 0.053
C -0.926 2.177 -3.535
H 1.677 -3.422 2.148
C 0.627 -1.200 0.018
C 0.602 -1.423 2.298
C -0.362 0.532 1.314
N 0.933 -1.912 1.107
H -0.850 1.493 1.399
C 0.573 0.790 -2.255

Rotational constants (GHz): 2.522, 0.313, 0.285

**N#CC/C(O)=C/Cc1ccccc1, C11H11NO**

24
C11H11NO
C 0.153 2.373 -2.453
C 1.319 0.029 0.975
C -1.735 -2.420 1.390
C -0.984 -3.592 1.828
C -0.876 -1.220 1.109
C 0.454 -1.181 1.223
N -0.389 -4.520 2.173
H -0.146 2.955 -3.313
H 0.452 0.566 -3.575
C 0.920 0.858 -0.224
H 2.346 -0.310 0.838
H -2.298 -2.676 0.491
H 1.327 0.670 1.860
O -1.685 -0.192 0.730
H -0.057 4.002 -1.072
H -1.147 0.541 0.408
C 0.202 2.960 -1.196
C 0.864 0.278 -1.494
H 1.108 -0.770 -1.608
H -2.467 -2.162 2.157
H 0.941 -2.088 1.550
H 0.625 2.667 0.889
C 0.488 1.029 -2.599
C 0.585 2.205 -0.089

Rotational constants (GHz): 2.008, 0.389, 0.386

**COC(=O)c1csc(C(=O)O)n1, C6H5NO4S**

17
C6H5NO4S
H -0.761 3.588 0.858
C 0.610 0.085 -0.481
H -1.721 -2.293 0.543
H -1.423 2.753 2.293
C 0.049 -1.998 -0.838
C -0.714 -3.268 -0.698
C -0.582 2.829 1.614
C 1.561 -0.238 -1.414
O 1.294 2.324 -0.153
N -0.250 -0.927 -0.158
O -1.716 -3.193 0.180
H 0.331 3.069 2.153
S 1.382 -1.854 -1.908
H 2.328 0.410 -1.801
O -0.445 -4.258 -1.318
O -0.470 1.537 1.001
C 0.529 1.434 0.127

Rotational constants (GHz): 1.654, 0.489, 0.378

**COC(=O)COC(=O)OCC(=O)O, C6H8O7**

21
C6H8O7
H 1.994 -2.879 3.926
O 0.176 -0.125 0.921
C 0.292 -0.901 0.012
O -2.049 2.194 -1.290
O 2.425 -2.431 3.187
H -2.291 -0.404 -1.781
O 0.061 1.542 -1.730
C -1.663 3.534 -1.625
H 2.508 -0.809 1.214
O 0.486 -2.991 2.193
H -0.876 3.872 -0.956
H 3.038 -2.395 0.615
H -1.305 3.576 -2.650
H -2.079 -0.029 -0.057
C 1.567 -2.477 2.153
C 2.183 -1.811 0.944
O -0.540 -1.032 -1.021
C -1.585 -0.076 -1.024
O 1.278 -1.787 -0.141
H -2.557 4.133 -1.503
C -1.062 1.297 -1.388

Rotational constants (GHz): 2.279, 0.331, 0.326

**CC(=O)OCC(=N)N, C4H8N2O2**

16
C4H8N2O2
N 1.335 -1.447 0.194
C 0.083 2.514 -1.010
C 0.206 -1.516 0.964
H 0.517 2.759 -1.972
H 1.225 -1.206 -0.776
H -1.747 -0.696 1.212
N 0.181 -2.232 2.022
H -0.861 3.040 -0.879
C -0.959 -0.692 0.466
H -1.330 -1.100 -0.474
O -0.624 0.691 0.278
H 2.046 -2.117 0.425
H 0.746 2.819 -0.204
H -0.698 -2.108 2.513
O 0.036 0.250 -1.826
C -0.156 1.039 -0.932

Rotational constants (GHz): 4.627, 1.243, 1.125

**NC(=O)/C=C\C=N/c1ccccc1, C10H10N2O**

23
C10H10N2O
C 0.496 -0.901 0.594
H 0.986 -0.061 0.120
H 0.030 4.014 -2.677
C 1.202 -2.034 0.737
H -1.145 2.897 1.298
H -0.324 1.679 -3.421
C -0.518 3.600 -0.640
H -0.376 4.620 -0.310
C -1.109 1.316 -0.143
H 2.634 -4.042 1.354
N 1.666 -4.241 1.515
O -0.461 -3.500 1.649
C -0.873 -0.666 1.067
C 0.699 -3.297 1.342
C -0.891 0.977 -1.480
H -1.304 -1.400 1.734
H 2.227 -2.043 0.385
C -0.943 2.640 0.268
H 1.412 -5.094 1.977
C -0.289 3.261 -1.971
N -1.577 0.368 0.788
C -0.486 1.950 -2.387
H -1.055 -0.043 -1.799

Rotational constants (GHz): 2.381, 0.335, 0.318